A relaxed molecule: computed positions (nm); atoms in the order of the SMILES, hydrogens last

# COCC(=O)/N=C\c1ccccc1

atom x y z
C1 -0.1691 0.1222 0.3605
O2 -0.1799 0.0594 0.2340
C3 -0.0653 -0.0117 0.1995
C4 0.0504 0.0767 0.1540
O5 0.0476 0.1973 0.1546
N6 0.1641 0.0025 0.1223
C7 0.1884 -0.0505 0.0092
C8 0.1102 -0.0455 -0.1156
C9 0.1374 -0.1441 -0.2109
C10 0.0660 -0.1494 -0.3299
C11 -0.0321 -0.0543 -0.3556
C12 -0.0582 0.0457 -0.2623
C13 0.0123 0.0507 -0.1428
H14 -0.2642 0.1706 0.3796
H15 -0.0896 0.1965 0.3611
H16 -0.1503 0.0477 0.4385
H17 -0.0908 -0.0773 0.1160
H18 -0.0297 -0.0750 0.2817
H19 0.2790 -0.1107 0.0033
H20 0.2144 -0.2175 -0.1906
H21 0.0872 -0.2268 -0.4023
H22 -0.0873 -0.0575 -0.4484
H23 -0.1332 0.1206 -0.2830
H24 -0.0073 0.1306 -0.0728